Calculated positions (Å), relaxed molecules. Atoms in the order of the SMILES, hydrogens last

C#C/C=C\CO[C@@H](C=C)CO:

Angles: C1–C2–C3 178°, C2–C3–C4 124°, C3–C4–C5 125°, C4–C5–O6 111°, C5–O6–C7 114°, O6–C7–C8 111°, O6–C7–C10 105°, C8–C7–C10 113°, C7–C8–C9 123°, C7–C10–O11 112°

C7 [C@@H]: H17, C8, C10 clockwise seen from O6
C3=C4 Z: C2 and C5 on the same side

atom x y z
C1 -1.715 -0.531 -3.123
C2 -2.001 0.137 -2.159
C3 -2.379 0.909 -1.021
C4 -1.511 1.549 -0.223
C5 -0.025 1.552 -0.393
O6 0.623 1.117 0.794
C7 0.548 -0.298 1.004
C8 1.451 -1.027 0.060
C9 1.006 -1.873 -0.867
C10 0.942 -0.491 2.457
O11 2.223 0.045 2.725
H12 -1.452 -1.115 -3.970
H13 -3.439 0.972 -0.815
H14 -1.897 2.103 0.623
H15 0.329 2.569 -0.560
H16 0.269 0.937 -1.246
H17 -0.484 -0.641 0.866
H18 2.511 -0.832 0.173
H19 1.682 -2.396 -1.527
H20 -0.054 -2.062 -0.989
H21 0.183 -0.023 3.091
H22 0.987 -1.553 2.688
H23 2.206 0.953 2.412

C=CN[C@@H](C(=O)O)c1ccc(OC)cc1:

Angles: C1–C2–N3 126°, C2–N3–C4 120°, N3–C4–C5 108°, N3–C4–C8 113°, C5–C4–C8 111°, C4–C5–O6 125°, C4–C5–O7 112°, O6–C5–O7 123°, C4–C8–C9 120°, C4–C8–C15 121°, C9–C8–C15 119°, C8–C9–C10 121°, C9–C10–C11 120°, C10–C11–O12 116°, C10–C11–C14 120°, O12–C11–C14 124°, C11–O12–C13 117°, C11–C14–C15 120°, C8–C15–C14 121°

C4 [C@@H]: H20, C5, C8 clockwise seen from N3

atom x y z
C1 2.030 2.583 -0.590
C2 0.827 3.064 -0.928
N3 -0.394 2.632 -0.447
C4 -0.443 1.809 0.727
C5 -1.817 1.978 1.350
O6 -2.703 2.649 0.889
O7 -1.931 1.297 2.498
C8 -0.157 0.342 0.450
C9 0.455 -0.453 1.419
C10 0.701 -1.793 1.184
C11 0.336 -2.364 -0.037
O12 0.624 -3.684 -0.179
C13 0.255 -4.293 -1.401
C14 -0.272 -1.581 -1.013
C15 -0.513 -0.231 -0.760
H16 2.159 1.777 0.116
H17 2.910 2.990 -1.059
H18 0.741 3.849 -1.668
H19 -1.169 3.267 -0.530
H20 0.281 2.154 1.479
H21 -2.829 1.452 2.819
H22 0.741 -0.018 2.369
H23 1.180 -2.416 1.925
H24 -0.824 -4.242 -1.557
H25 0.766 -3.826 -2.246
H26 0.562 -5.331 -1.322
H27 -0.554 -1.998 -1.968
H28 -0.966 0.387 -1.523